Torsional profiles of COc1ccc(CCl)[nH]1 (calculated, gas phase, the rest relaxed at each angle, atoms numbered as in the SMILES, hydrogens last, ±0.1 kcal/mol)

C1-O2-C3-C4 angle (degrees): torsional energy (kcal/mol)
- -150: 3.7
- -120: 3.4
- -90: 2.9
- -60: 2.3
- -30: 0.9
- 0: 0.0
- 30: 0.9
- 60: 2.3
- 90: 2.9
- 120: 3.4
- 150: 3.7
- 180: 3.7